Enthalpies of isomers (calculated, isolated molecules, 298.15 K)

C13H18N2O2Si (±0.8 kcal/mol)

isomer                                 ΔH relative to the lowest isomer listed (kcal/mol)
CC(C)c1cc(C#N)c([Si](C)(C)C)nc1C(=O)O  0.0
C[Si](C)(C)c1cc(CCOC=O)cc2n[nH]cc12    18.1

C16H28 (±0.3 kcal/mol)

isomer                                       ΔH relative to the lowest isomer listed (kcal/mol)
CC(C)[C@@]12CCC[C@@H]1C[C@H]1CCCCC[C@@H]12   0.0
CC(C)[C@@]12CCC[C@@H]1C[C@H]1CCCCC[C@H]12    1.2
CC(C)[C@@]12CCC[C@@H]1C[C@@H]1CCCCC[C@@H]12  3.3
CC(C)[C@@]12CCC[C@H]1C[C@@H]1CCCCC[C@H]12    15.1

C11H9N7O3 (±0.3 kcal/mol)

isomer                                          ΔH relative to the lowest isomer listed (kcal/mol)
Cc1nc(/N=C/c2ccc([N+](=O)[O-])nn2)cc(C(N)=O)n1  0.0
Cc1nc(/N=C\c2ccc([N+](=O)[O-])nn2)cc(C(N)=O)n1  6.0

C4H6N2O3 (±0.4 kcal/mol)

isomer                        ΔH relative to the lowest isomer listed (kcal/mol)
NC(=O)C/N=C/C(=O)O            0.0
CC(=O)N/C=C\[N+](=O)[O-]      66.9
C[C@@H](CC#N)O[N+](=O)[O-]    101.5
N=C(C[N+](=O)[O-])[C@@H]1CO1  109.5